## Reaction enthalpies from bond strengths (calculated, gas phase, 298.15 K, bond dissociation enthalpies in kJ/mol, from a machine-learned potential, ±3 kJ/mol)

NS(=O)(=O)C1OCC(Nc2ccc3ccccc3c2)O1 + CCl -> C + NS(=O)(=O)C1(Cl)OCC(Nc2ccc3ccccc3c2)O1: ΔH -15 kJ/mol
  broken: H-C in NS(=O)(=O)C1OCC(Nc2ccc3ccccc3c2)O1 400, C-Cl in CCl 350
  formed: H-C in C 438, C-Cl in NS(=O)(=O)C1(Cl)OCC(Nc2ccc3ccccc3c2)O1 327